# Enthalpies of isomers (computed, gas phase, 298.15 K, ±0.2 kcal/mol)

## C8H10O4

| isomer | ΔH relative to the lowest isomer listed (kcal/mol) |
| --- | --- |
| C=C(CO/C=C/C=O)CC(=O)O | 0.0 |
| C=C(CO/C=C\C=O)CC(=O)O | 1.7 |

## C14H15N3O4

| isomer | ΔH relative to the lowest isomer listed (kcal/mol) |
| --- | --- |
| CO[C@H]1Cc2cccc(O)c2C[C@H]1C(=O)Nc1nnco1 | 0.0 |
| CO[C@H]1Cc2cccc(O)c2C[C@@H]1C(=O)Nc1nnco1 | 0.6 |

## C5H8O5

| isomer | ΔH relative to the lowest isomer listed (kcal/mol) |
| --- | --- |
| O=CC[C@H](O)[C@@H](O)C(=O)O | 0.0 |
| O=CC[C@H](O)[C@H](O)C(=O)O | 1.8 |